Geometry (calculated, gas phase, Å, at the energy minimum)

19
C5H12N2
H -2.057 0.624 0.207
C -1.216 1.088 0.731
H -1.934 0.364 2.583
H 1.305 -1.887 -1.730
N 0.120 -0.440 -0.803
H 0.658 -0.625 2.394
C 0.082 0.326 0.418
C -0.179 -0.443 1.723
C 0.119 0.453 -1.948
H -1.230 2.166 0.585
H 2.231 -0.702 -0.784
H -0.700 -1.380 1.506
H -0.774 1.076 -1.927
C 1.299 -1.287 -0.821
H 1.281 -1.960 0.035
H 1.001 1.111 -1.963
N -1.074 0.662 2.144
H 0.109 -0.130 -2.868
H 0.959 0.984 0.517
SMILES: CN(C)C1CNC1

42
C14H26N2
C -1.596 2.898 1.994
H -1.566 -0.895 -2.064
H 0.117 -3.226 -1.952
C -1.943 2.116 0.732
H -0.284 -2.046 -0.336
H -1.117 -0.941 2.093
H -1.183 2.305 -0.031
H -3.298 0.239 -0.699
H -2.731 -1.208 0.120
H -1.140 0.734 3.709
C 2.080 0.148 -0.644
N 1.231 0.809 0.348
H 3.623 -2.866 -2.545
C 1.200 -0.862 -1.423
C -0.812 0.041 1.711
H -1.507 3.962 1.767
H 1.580 -3.963 -2.603
H 0.558 0.523 3.307
C -2.432 -0.206 -0.203
H 1.008 -0.971 1.322
H 2.572 0.879 -1.282
C -0.307 2.381 2.624
H 3.807 -1.284 -1.795
C 3.133 -1.910 -2.373
C -0.056 -0.997 -0.535
C -0.396 0.885 2.920
H 0.677 1.517 -0.121
H 2.846 -0.411 -0.103
C 0.350 -0.290 0.771
H 2.965 -1.429 -3.351
C 1.058 -3.019 -2.455
H 0.833 -2.589 -3.444
C -2.061 0.620 1.028
H 0.910 -0.425 -2.397
H -0.987 0.664 -1.541
H 0.533 2.567 1.955
H -0.103 2.921 3.551
N 1.886 -2.130 -1.656
H -2.417 2.795 2.711
H -2.888 2.469 0.313
C -1.269 -0.329 -1.177
H -2.877 0.523 1.754
SMILES: CN(C)[C@@H]1CN[C@@H]2[C@H]1CC[C@@H]1CCCC[C@@H]12

37
C10H20ClN3O2S
C -0.443 1.407 -0.331
S 2.989 1.160 -2.512
C -3.154 -1.739 1.837
H 1.025 -0.022 -2.286
H -1.112 0.412 -2.007
H 0.240 -1.445 -0.227
H 0.254 0.920 1.676
Cl 1.381 -1.643 1.790
H -3.905 -0.985 2.120
H -2.205 -0.140 3.688
C -1.499 -0.887 3.292
H 3.717 -0.321 -3.988
C -0.178 0.408 0.814
H -3.243 -2.580 2.522
H 2.621 -1.045 -0.641
H -3.246 -0.122 -0.402
N -1.796 -1.221 1.907
C 0.764 1.820 -1.154
H -0.854 2.312 0.124
H -1.925 -1.251 -0.710
C -2.164 -0.242 -0.361
N 3.702 -0.248 -2.981
H 2.577 0.442 0.306
H 0.433 2.391 -2.022
H -3.381 -2.096 0.835
N -1.495 0.796 -1.156
H -2.160 0.811 1.505
C 1.996 -0.199 -0.359
H 1.404 2.469 -0.555
C 1.578 0.603 -1.581
C 0.768 -0.711 0.381
H -1.566 -1.786 3.902
H -0.490 -0.496 3.380
O 3.879 1.824 -1.611
O 2.498 1.805 -3.689
H 4.619 -0.347 -2.571
C -1.629 -0.053 1.064
SMILES: CN(C)[C@@H]1CN[C@@H]2C[C@@H](S(N)(=O)=O)C[C@@H](Cl)[C@H]12

37
C10H20ClN3O2S
H 1.669 -2.132 -1.835
H 0.668 -0.019 -1.656
C 3.574 -1.885 0.878
H -2.325 0.489 1.070
C 1.783 0.320 1.489
H 1.600 -0.438 2.247
C 0.254 1.316 0.003
H 0.927 2.029 -0.482
H 2.880 -3.248 -1.208
N -4.085 2.581 0.487
H 3.867 -2.933 0.870
H -0.125 0.841 1.937
N 0.640 1.252 1.417
H -0.309 -2.016 -0.868
C 0.570 -0.072 -0.568
H -2.662 -1.299 -0.620
N 2.347 -1.726 0.114
C 1.928 -0.334 0.092
C 2.577 -2.203 -1.240
H -4.180 3.429 -0.051
H -1.255 2.131 -1.269
H 2.692 0.861 1.754
H -4.865 2.421 1.108
S -3.830 1.281 -0.489
C -2.214 0.723 0.009
Cl -0.701 -1.670 1.382
H -1.832 -0.315 -1.833
O -4.771 0.270 -0.124
H 3.366 -1.628 -1.751
C -1.167 1.806 -0.230
O -3.740 1.761 -1.834
H 2.668 0.259 -0.479
H 4.402 -1.291 0.456
H -1.356 2.671 0.406
C -1.885 -0.550 -0.766
H 3.424 -1.583 1.911
C -0.536 -1.102 -0.326
SMILES: CN(C)[C@@H]1CN[C@@H]2C[C@@H](S(N)(=O)=O)C[C@H](Cl)[C@H]12

53
C18H29N5O
H 2.061 -2.744 2.891
O -0.998 -0.578 -1.337
C -5.209 1.973 0.929
C 2.941 -1.068 -2.805
C -2.930 -0.079 0.880
H -3.879 0.452 2.745
H 4.224 -1.959 1.897
H -6.012 2.340 0.287
N 2.427 -0.804 2.058
H 0.730 -0.984 0.922
H 0.480 -2.549 -1.098
H 2.048 2.104 -2.101
H 0.757 -1.551 3.062
C 1.839 -1.680 3.055
C 3.874 -0.932 2.071
C -4.119 -0.117 1.842
H -5.576 -0.041 0.263
N -3.438 3.308 -0.315
C -1.821 1.962 -0.435
H 0.811 -1.356 -2.921
H 4.321 -0.284 1.320
N -2.174 3.194 -0.779
C -0.176 0.309 -1.183
H -5.266 2.531 1.868
C 2.113 0.218 -0.163
C -5.377 0.476 1.205
C 2.166 -2.263 -0.009
H 3.242 -2.284 -0.199
H -6.242 0.318 1.849
H -4.309 -1.145 2.152
C -2.847 1.272 0.248
H 2.222 -1.409 4.038
H -3.932 4.167 -0.465
H 3.989 0.836 -2.620
H 3.176 0.230 -0.416
C 1.566 -1.233 -2.144
H 1.897 1.146 0.369
H 1.935 -3.139 0.596
H 3.187 0.646 -4.160
H 4.244 -0.616 3.046
C 1.832 1.118 -2.518
H 3.008 -1.679 -3.702
C -3.878 2.184 0.293
N 1.465 -2.402 -1.283
H 1.079 1.248 -3.297
C 1.308 0.129 -1.468
H 0.166 2.284 -0.790
C 3.092 0.441 -3.096
H -2.003 -0.309 1.409
H 3.724 -1.411 -2.131
N -0.514 1.547 -0.712
H -3.036 -0.843 0.108
C 1.811 -0.971 0.741
SMILES: CN(C)[C@@H]1CN[C@@H]2CCC[C@]2(C(=O)Nc2n[nH]c3c2CCCC3)C1

53
C18H29N5O
H 1.267 3.538 5.196
C -3.214 -1.349 -0.544
C -1.830 -1.987 -0.368
C -0.001 2.340 3.979
H 1.305 2.585 0.940
C 2.882 -3.002 -1.521
H -0.516 4.982 3.192
H 2.903 -2.339 -0.661
H -0.209 3.445 1.045
H 0.275 -3.185 -2.193
H 1.521 5.021 1.696
H -1.204 0.616 -2.377
H -1.647 -2.321 0.654
O -1.174 1.391 -0.053
N -0.333 -0.119 1.413
H 2.426 -3.958 -1.217
H -1.721 -2.846 -1.027
H 0.093 -2.123 -4.406
H 0.548 -0.560 -3.704
C 0.756 -2.203 -2.347
H 2.282 3.854 2.767
C -0.827 0.250 0.190
H 3.912 -3.196 -1.815
H 0.934 -1.881 -0.213
H 1.220 -0.466 -1.213
H -3.489 -0.808 0.362
C 0.041 -1.517 -3.504
C -3.061 -0.358 -1.723
H 3.439 -3.405 -3.947
H 0.921 5.602 3.992
C 0.330 3.633 4.642
N -0.429 1.209 4.580
H 2.022 -2.710 -4.714
N -1.362 -1.362 -3.158
H -0.442 3.912 5.361
C 2.375 -3.216 -3.820
N -0.626 0.195 3.710
N 2.181 -2.387 -2.639
H -0.619 1.057 5.552
H -3.666 -0.652 -2.581
H 1.860 -4.186 -3.738
C 0.110 2.065 2.634
C -0.298 0.717 2.535
C 0.619 3.061 1.642
C -1.576 -0.377 -2.101
C 0.579 -1.345 -1.094
H -3.985 -2.095 -0.722
H -1.893 -1.088 -3.973
H -3.358 0.646 -1.428
C 1.317 4.202 2.387
C -0.864 -0.885 -0.839
C 0.476 4.707 3.559
H -0.251 -1.101 1.612
SMILES: CN(C)[C@@H]1CN[C@H]2CCC[C@@]2(C(=O)Nc2n[nH]c3c2CCCC3)C1